Vibrations (computed, isolated molecules, harmonic)

CP(C)N(CS[C@@H]1C[C@H]2CCSCO[C@@H]2C1)C(=O)c1nnns1, C13H21N4O2PS3

Harmonic vibrations (cm^-1): 18, 21, 30, 39, 47, 58, 76, 86, 93, 130, 142, 152, 183, 198, 214, 218, 241, 249, 264, 279, 286, 300, 302, 311, 344, 345, 366, 396, 407, 445, 463, 488, 519, 542, 592, 604, 635, 640, 666, 689, 696, 723, 725, 729, 744, 758, 774, 784, 800, 828, 836, 878, 904, 909, 917, 923, 945, 964, 975, 978, 987, 1002, 1028, 1032, 1055, 1081, 1101, 1108, 1124, 1144, 1167, 1168, 1195, 1213, 1231, 1264, 1266, 1285, 1289, 1291, 1302, 1311, 1313, 1329, 1329, 1335, 1337, 1344, 1353, 1370, 1373, 1399, 1412, 1456, 1459, 1463, 1468, 1470, 1473, 1476, 1483, 1489, 1490, 1497, 1708, 2982, 2998, 3016, 3019, 3032, 3032, 3045, 3061, 3063, 3075, 3087, 3096, 3107, 3118, 3121, 3122, 3130, 3130, 3131, 3147, 3154
Zero-point energy: 909.2 kJ/mol
Entropy at 298.15 K (vibrations below 60 cm^-1 counted as 60): 682.7 J/(mol K)
Rotational constants (GHz): 0.315, 0.119, 0.110

C=C/C=C(/C(=O)CC=C)[C@@H]1CO1, C10H12O2

Harmonic vibrations (cm^-1): 31, 52, 58, 85, 112, 125, 164, 197, 234, 258, 317, 354, 399, 428, 456, 507, 576, 648, 680, 756, 790, 859, 908, 925, 934, 937, 942, 962, 983, 987, 1017, 1032, 1060, 1098, 1133, 1158, 1170, 1174, 1245, 1257, 1285, 1323, 1323, 1338, 1376, 1439, 1449, 1471, 1475, 1530, 1635, 1687, 1698, 1720, 3023, 3082, 3120, 3144, 3145, 3145, 3159, 3184, 3220, 3222, 3239, 3247
Zero-point energy: 512.5 kJ/mol
Entropy at 298.15 K (vibrations below 60 cm^-1 counted as 60): 474.6 J/(mol K)
Rotational constants (GHz): 1.303, 0.559, 0.414

CP(C)[C@@]12CCCCCC[C@@H]1CNCC[C@H](C=O)C2, C16H30NOP

Harmonic vibrations (cm^-1): 26, 44, 67, 79, 108, 116, 141, 155, 177, 202, 213, 225, 231, 237, 241, 248, 261, 282, 291, 300, 314, 323, 336, 361, 382, 397, 429, 446, 482, 499, 539, 584, 622, 658, 687, 695, 727, 742, 762, 787, 803, 821, 831, 867, 871, 888, 896, 902, 922, 932, 936, 958, 961, 993, 1009, 1025, 1037, 1048, 1064, 1078, 1090, 1105, 1117, 1136, 1138, 1162, 1179, 1184, 1195, 1214, 1229, 1258, 1268, 1282, 1293, 1306, 1310, 1315, 1318, 1328, 1331, 1338, 1344, 1348, 1369, 1377, 1384, 1390, 1394, 1397, 1401, 1408, 1412, 1422, 1432, 1465, 1469, 1477, 1480, 1481, 1487, 1490, 1491, 1494, 1497, 1504, 1515, 1518, 1519, 1525, 1778, 2892, 2985, 2990, 2995, 3012, 3018, 3019, 3022, 3024, 3027, 3028, 3034, 3036, 3039, 3045, 3050, 3058, 3059, 3063, 3068, 3070, 3074, 3079, 3082, 3111, 3114, 3118, 3123, 3141, 3577
Zero-point energy: 1163.8 kJ/mol
Entropy at 298.15 K (vibrations below 60 cm^-1 counted as 60): 604.5 J/(mol K)
Rotational constants (GHz): 0.448, 0.268, 0.224

O=C[C@@H]1CNc2cnc3c(c2C1)NCN3, C10H12N4O

Harmonic vibrations (cm^-1): 52, 86, 104, 159, 167, 187, 224, 248, 266, 325, 378, 416, 443, 484, 504, 521, 578, 607, 620, 657, 698, 717, 734, 765, 816, 838, 864, 887, 892, 931, 982, 1021, 1040, 1052, 1084, 1096, 1111, 1144, 1168, 1199, 1232, 1256, 1269, 1280, 1285, 1308, 1313, 1326, 1360, 1371, 1410, 1419, 1423, 1430, 1476, 1483, 1504, 1512, 1534, 1541, 1640, 1678, 1777, 2917, 2983, 3002, 3010, 3027, 3073, 3113, 3117, 3162, 3515, 3591, 3593
Zero-point energy: 580.2 kJ/mol
Entropy at 298.15 K (vibrations below 60 cm^-1 counted as 60): 455.6 J/(mol K)
Rotational constants (GHz): 1.351, 0.384, 0.305

C[S@@](=O)[C@H](O)C(=O)CC(N)=O, C5H9NO4S

Harmonic vibrations (cm^-1): 45, 64, 108, 116, 142, 170, 199, 223, 286, 315, 338, 377, 411, 441, 457, 525, 547, 579, 619, 676, 698, 761, 787, 848, 919, 948, 950, 984, 1075, 1106, 1146, 1183, 1200, 1260, 1293, 1322, 1338, 1387, 1434, 1450, 1455, 1474, 1642, 1749, 1773, 3051, 3053, 3078, 3154, 3161, 3167, 3514, 3647, 3694
Zero-point energy: 396.8 kJ/mol
Entropy at 298.15 K (vibrations below 60 cm^-1 counted as 60): 453.8 J/(mol K)
Rotational constants (GHz): 1.370, 0.784, 0.619

OCC[C@@H]1OCCC[C@@H]2NCC[C@@H]21, C10H19NO2

Harmonic vibrations (cm^-1): 48, 86, 100, 122, 158, 167, 250, 253, 278, 296, 324, 348, 392, 467, 491, 565, 578, 634, 658, 700, 773, 812, 830, 854, 884, 907, 911, 936, 952, 969, 980, 1026, 1039, 1054, 1087, 1101, 1110, 1117, 1127, 1145, 1164, 1177, 1205, 1231, 1239, 1246, 1257, 1267, 1282, 1295, 1310, 1319, 1342, 1352, 1364, 1380, 1386, 1392, 1400, 1404, 1416, 1423, 1452, 1462, 1474, 1488, 1500, 1507, 1515, 1524, 1541, 2977, 2990, 2999, 3003, 3019, 3028, 3034, 3038, 3047, 3072, 3074, 3077, 3081, 3089, 3092, 3098, 3122, 3530, 3761
Zero-point energy: 765.5 kJ/mol
Entropy at 298.15 K (vibrations below 60 cm^-1 counted as 60): 455.4 J/(mol K)
Rotational constants (GHz): 1.312, 0.584, 0.462